Distorted molecules, computed positions (Å) and forces (meV/Å, ±9). Atoms in the order of the SMILES, hydrogens last

Cc1ccc([C@@](N)(O)CC=O)cc1

Energy above the relaxed shape: 6943 meV

atom x y z Fx Fy Fz
C1 2.312 -0.903 -3.243 -4660 1148 1778
C2 1.560 -0.561 -1.895 -893 1946 482
C3 1.406 0.720 -1.394 1820 894 -2798
C4 0.618 0.988 -0.279 3497 7389 -1316
C5 0.135 0.041 0.414 -2669 -1529 6233
C6 -0.571 0.310 1.813 -1823 2297 -4250
N7 -0.146 -0.562 2.837 3454 -274 -3084
O8 -0.446 1.773 2.070 -747 -167 220
C9 -2.085 0.004 1.531 -347 10260 1803
C10 -2.973 0.967 0.529 9679 3705 1921
O11 -2.369 2.077 0.224 -3885 -3818 421
C12 0.246 -1.242 -0.054 -12241 81 19406
C13 0.775 -1.420 -1.040 11824 -9592 -22421
H14 1.778 -1.759 -3.619 -87 -105 -751
H15 3.231 -1.182 -3.011 4236 -1368 965
H16 2.377 -0.048 -3.908 -449 -77 -39
H17 1.940 1.575 -1.901 -730 -890 580
H18 0.736 2.099 0.106 -816 -2522 -704
H19 -0.491 -0.267 3.652 -2289 1235 3959
H20 0.870 -0.410 2.992 -712 -417 -541
H21 -1.053 2.374 1.487 1345 -2517 1114
H22 -2.590 0.296 2.464 -83 -546 199
H23 -2.232 -0.885 1.335 -1476 -8839 -1828
H24 -3.867 0.627 0.225 -3406 -691 -1350
H25 -0.419 -2.034 0.633 2145 1638 -2086
H26 0.877 -2.582 -1.627 -687 2758 2085

CC[C@@H](C#N)Cc1ccc([N+](=O)[O-])cc1

Energy above the relaxed shape: 10359 meV

atom x y z Fx Fy Fz
C1 -1.938 -1.964 -3.327 4522 410 6061
C2 -2.058 -0.642 -2.549 2175 922 2830
C3 -0.968 -0.648 -1.243 1467 13018 -10144
C4 0.581 -0.637 -1.966 -11101 430 4807
N5 1.588 -0.739 -2.387 7915 -594 -3390
C6 -1.043 0.766 -0.497 -638 -2853 3700
C7 -0.039 0.732 0.823 3575 3898 -8723
C8 1.389 1.292 0.626 -9435 -3375 594
C9 2.036 1.249 1.715 10322 4723 -715
C10 1.893 0.729 2.945 -20220 -762 -14282
N11 2.688 0.627 3.739 14645 -855 20580
O12 2.225 -0.056 4.918 2512 1704 -3377
O13 3.771 1.352 3.784 -2104 -2392 -320
C14 0.444 0.215 3.068 3984 400 -782
C15 -0.368 0.217 1.946 859 -714 4322
H16 -2.060 -2.807 -2.505 232 1406 -2201
H17 -2.606 -1.940 -4.015 -4432 -632 -4426
H18 -0.931 -1.942 -3.786 -520 -594 324
H19 -3.025 -0.445 -2.073 4 -436 -180
H20 -1.778 0.339 -3.021 -275 -1251 -336
H21 -0.918 -1.412 -0.802 26 -10744 6962
H22 -0.830 1.532 -1.229 15 314 273
H23 -2.102 0.855 0.023 1873 64 -1520
H24 1.480 1.695 -0.272 1600 1876 -3471
H25 3.152 1.845 1.466 -2735 -1879 1372
H26 0.263 -0.323 3.945 -700 -395 1148
H27 -1.265 -0.218 1.931 -3565 -1691 893